## Bond strengths of CC(=O)C=C(O)S (computed, isolated molecules, 298.15 K, some bonds left out, ±1.8 kJ/mol)

| bond | radicals formed | bond dissociation enthalpy (kJ/mol) |
| --- | --- | --- |
| C-H | CC(=O)[C]=C(O)S + [H] (hydrogen atom) | 491 |
| C-O | CC(=O)C=[C]S + [OH] (hydroxyl radical) | 479 |
| C-C | C[C]=O (acetyl radical) + [CH]=C(O)S | 463 |
| C-H | [CH2]C(=O)C=C(O)S + [H] (hydrogen atom) | 400 |
| O-H | CC(=O)C=C([O])S + [H] (hydrogen atom) | 379 |
| C-C | [CH3] (methyl radical) + O=[C]C=C(O)S | 376 |
| S-H | CC(=O)C=C(O)[S] + [H] (hydrogen atom) | 353 |